**Bonds broken and formed (computed, isolated molecules, 298.15 K, bond dissociation enthalpies in kJ/mol, from a machine-learned potential, ±2 kJ/mol)**

CPc1ccc(Cl)cc1 + hydrogen sulfide, S -> CPS + chlorobenzene, Clc1ccccc1
Broken: P-C in CPc1ccc(Cl)cc1 355, S-H in hydrogen sulfide, S 380
Formed: P-S in CPS 288, C-H in chlorobenzene, Clc1ccccc1 475
ΔH = 735 - 763 = -28 kJ/mol